## Conformers, computed (gas phase, atoms numbered as in the SMILES, hydrogens last, machine-learned potential, ±0.1 kcal/mol)

### CC/C(=C\OC(=O)[C@H]1C[C@H](C(=O)O)C[C@@H](OC)O1)c1ccccc1

conformer: shape | relative energy (kcal/mol)
- 1: C1-C2-C3-C4 116°; C3-C4-O5-C6 169°; C4-O5-C6-O7 1°; O5-C6-C8-C9 5°; C9-C10-C11-O12 -107°; C6 on C8 axial; C11 on C10 equatorial; O16 on C15 axial | 0.00
- 2: C1-C2-C3-C4 -119°; C3-C4-O5-C6 -180°; C4-O5-C6-O7 -9°; O5-C6-C8-C9 -175°; C9-C10-C11-O12 130°; C6 on C8 axial; C11 on C10 equatorial; O16 on C15 axial | 0.52
- 3: C1-C2-C3-C4 109°; C3-C4-O5-C6 177°; C4-O5-C6-O7 -4°; O5-C6-C8-C9 -176°; C9-C10-C11-O12 -5°; C6 on C8 equatorial; C11 on C10 axial; O16 on C15 equatorial | 2.07
- 4: C1-C2-C3-C4 -116°; C3-C4-O5-C6 178°; C4-O5-C6-O7 -1°; O5-C6-C8-C9 64°; C9-C10-C11-O12 -3°; C6 on C8 equatorial; C11 on C10 axial; O16 on C15 equatorial | 2.34
- 5: C1-C2-C3-C4 113°; C3-C4-O5-C6 -178°; C4-O5-C6-O7 1°; O5-C6-C8-C9 -98°; C9-C10-C11-O12 127°; C6 on C8 equatorial; C11 on C10 axial; O16 on C15 equatorial | 4.59

### CCC(=Cc1ccccc1NC(=O)c1ncno1)CC

- 1: C1-C2-C3-C4 -129°; C3-C4-C5-C6 -110°; C9-C10-N11-C12 -1°; C10-N11-C12-O13 2°; N11-C12-C14-N15 -2° | 0.00
- 2: C1-C2-C3-C4 -95°; C3-C4-C5-C6 -82°; C9-C10-N11-C12 -4°; C10-N11-C12-O13 -1°; N11-C12-C14-N15 -1° | 0.52
- 3: C1-C2-C3-C4 -123°; C3-C4-C5-C6 117°; C9-C10-N11-C12 -5°; C10-N11-C12-O13 2°; N11-C12-C14-N15 5° | 1.17
- 4: C1-C2-C3-C4 -80°; C3-C4-C5-C6 -59°; C9-C10-N11-C12 -8°; C10-N11-C12-O13 1°; N11-C12-C14-N15 1° | 1.82
- 5: C1-C2-C3-C4 127°; C3-C4-C5-C6 -119°; C9-C10-N11-C12 7°; C10-N11-C12-O13 -2°; N11-C12-C14-N15 176° | 1.99

### CC/C(=N/COc1ncsn1)C1C[C@H]2CCC[C@@H]2C1

- 1: C1-C2-C3-N4 -20°; C3-N4-C5-O6 -65°; N4-C5-O6-C7 176°; C5-O6-C7-N8 -177°; C2-C3-C12-C13 -77° | 0.00
- 2: C1-C2-C3-N4 -18°; C3-N4-C5-O6 74°; N4-C5-O6-C7 178°; C5-O6-C7-N8 -179°; C2-C3-C12-C13 -81° | 0.87
- 3: C1-C2-C3-N4 16°; C3-N4-C5-O6 59°; N4-C5-O6-C7 71°; C5-O6-C7-N8 18°; C2-C3-C12-C13 -44° | 0.92
- 4: C1-C2-C3-N4 -13°; C3-N4-C5-O6 -64°; N4-C5-O6-C7 180°; C5-O6-C7-N8 2°; C2-C3-C12-C13 43° | 1.48

### CC/C(=N/COc1ncsn1)[C@H]1C[C@@H]2CCC[C@@H]2C1

- 1: C1-C2-C3-N4 -7°; C3-N4-C5-O6 178°; N4-C5-O6-C7 -73°; C5-O6-C7-N8 173°; C2-C3-C12-C13 -84° | 0.00
- 2: C1-C2-C3-N4 10°; C3-N4-C5-O6 178°; N4-C5-O6-C7 -180°; C5-O6-C7-N8 180°; C2-C3-C12-C13 -34° | 0.62
- 3: C1-C2-C3-N4 -108°; C3-N4-C5-O6 -176°; N4-C5-O6-C7 -179°; C5-O6-C7-N8 -179°; C2-C3-C12-C13 -93° | 0.63
- 4: C1-C2-C3-N4 -105°; C3-N4-C5-O6 176°; N4-C5-O6-C7 -70°; C5-O6-C7-N8 -14°; C2-C3-C12-C13 -97° | 1.35
- 5: C1-C2-C3-N4 0°; C3-N4-C5-O6 -63°; N4-C5-O6-C7 -180°; C5-O6-C7-N8 -180°; C2-C3-C12-C13 -78° | 1.49